Geometry, calculated (gas phase, Å, at the energy minimum):

26
C10H16
C 0.173 -2.526 -2.261
C 1.118 -0.398 1.191
H 1.318 2.247 0.695
H 1.413 -1.448 1.135
H 0.930 2.231 -1.033
C -0.099 -1.760 -1.205
H 0.551 -2.096 -3.180
H -0.183 -0.522 2.913
H -0.928 -1.028 1.421
H -1.942 1.064 1.939
C 0.082 -0.278 -1.172
C 0.769 1.715 -0.084
H 0.025 -3.596 -2.237
H -1.958 -0.127 -0.352
H -0.408 1.822 2.337
H 0.388 0.035 -2.174
H -1.633 0.981 -1.670
C -0.258 -0.282 1.852
C -0.885 1.102 1.667
C -0.726 1.592 0.226
C 1.165 0.243 -0.199
H 2.159 0.103 -0.627
H -1.259 2.534 0.095
H 1.865 0.103 1.812
C -1.195 0.523 -0.783
H -0.481 -2.232 -0.305
SMILES: C=C[C@H]1C[C@H]2CCC[C@@H]1C2

26
C10H16
C 0.075 -0.313 -1.614
H -1.780 0.142 1.358
C 0.293 -1.014 -0.272
H 4.153 0.140 1.666
H -1.444 -2.256 -0.489
H 1.014 -1.830 -0.332
C -2.053 -0.407 0.454
C 0.196 1.420 0.013
H -2.602 0.109 -1.572
H 1.030 -0.055 -2.078
C -1.050 -1.542 0.240
H -2.644 1.460 -0.451
H 0.480 -0.014 1.659
C 0.820 0.131 0.631
H -0.379 1.985 0.748
C -2.082 0.566 -0.726
H 2.791 0.310 -0.331
C -0.667 0.948 -1.169
C 3.075 0.097 1.727
H 2.636 -0.022 2.709
C 2.314 0.187 0.638
H -0.493 -0.919 -2.321
H 0.992 2.074 -0.345
H -3.049 -0.813 0.635
H -0.905 -2.087 1.175
H -0.719 1.703 -1.954
SMILES: C=C[C@H]1C[C@@H]2CCC[C@H]1C2

24
C9H8N2O5
H 2.226 -0.548 2.173
C -0.277 1.646 1.492
C -2.047 -1.467 -1.192
N 1.414 1.723 3.273
C -0.827 1.020 0.385
C 0.808 -0.756 0.557
H -0.712 -1.240 -3.254
C -0.289 -0.179 -0.076
H 1.213 -1.682 0.179
H -3.439 -1.876 -0.043
H 1.296 0.272 -3.707
H -0.674 2.571 1.878
O 2.388 1.195 3.789
C -0.101 -0.868 -2.446
O 0.900 2.764 3.653
O -2.552 -2.044 -2.123
C 1.041 -0.001 -2.692
H 1.364 0.679 -1.914
C 1.375 -0.129 1.659
O -2.612 -1.387 0.029
O 1.213 -1.397 -2.373
C 0.819 1.058 2.106
N -0.848 -0.803 -1.230
H -1.678 1.450 -0.123
SMILES: O=C(O)N(c1ccc([N+](=O)[O-])cc1)[C@H]1CO1

20
C5H11NO2S
N 0.221 1.367 0.943
S -1.010 -1.127 -1.101
C -0.973 0.432 -1.932
H 0.123 2.136 1.592
O -2.376 -1.406 -0.759
C -0.122 -0.883 0.427
H 2.014 -1.331 0.569
C 1.365 -0.535 0.216
H 1.580 -0.391 -0.841
H -1.541 0.270 -2.846
H 1.861 0.537 2.029
H -1.720 0.510 1.010
H -0.271 -1.847 0.914
O -0.263 -2.068 -1.888
C 1.552 0.766 1.000
H -1.443 1.187 -1.311
C -0.689 0.271 1.263
H 0.051 0.705 -2.163
H -0.655 -0.017 2.321
H 2.295 1.424 0.556
SMILES: CS(=O)(=O)[C@H]1CCNC1